Proton affinities (computed, isolated molecules, 298.15 K, ±0.02 eV):

COc1ccc(CCC(Cl)c2ccncc2)cc1:

ion formed	atom	proton affinity (eV)
COc1ccc(CCC(Cl)c2cc[nH+]cc2)cc1	N	9.960
C[OH+]c1ccc(CCC(Cl)c2ccncc2)cc1	O	8.323

CC(C)(C)c1ncccc1CN:

ion formed	atom	proton affinity (eV)
CC(C)(C)c1[nH+]cccc1CN	N	10.170
CC(C)(C)c1ncccc1C[NH3+]	N	9.574

NC(Cl)CCC1CCC1:

ion formed	atom	proton affinity (eV)
[NH3+]C(Cl)CCC1CCC1	N	9.062

CNC1(S(=O)(=O)C2CCCc3nccnc32)CCCCN1:

ion formed	atom	proton affinity (eV)
C[NH2+]C1(S(=O)(=O)C2CCCc3nccnc32)CCCCN1	N	10.144
CNC1(S(=O)(=O)C2CCCc3nccnc32)CCCC[NH2+]1	N	10.101
CNC1(S(=O)(=O)C2CCCc3ncc[nH+]c32)CCCCN1	N	9.985
CNC1(S(=O)(=O)C2CCCc3[nH+]ccnc32)CCCCN1	N	9.559

CS(=O)C(O)=CC(=O)COc1ccccc1:

ion formed	atom	proton affinity (eV)
CS(=O)C(O)=CC(=[OH+])COc1ccccc1	O	9.147
CS(=[OH+])C(O)=CC(=O)COc1ccccc1	O	9.078
CS(=O)C(O)=CC(=O)C[OH+]c1ccccc1	O	8.573

C1CC2COCC12:

ion formed	atom	proton affinity (eV)
C1CC2C[OH+]CC12	O	8.568

COCC(N)CO:

ion formed	atom	proton affinity (eV)
COCC([NH3+])CO	N	9.837

C=CN(C)CCc1ccccc1:

ion formed	atom	proton affinity (eV)
C=C[NH+](C)CCc1ccccc1	N	9.825

COC(=O)CC(=O)SCS(C)=O:

ion formed	atom	proton affinity (eV)
COC(=O)CC(=O)SCS(C)=[OH+]	O	9.695
COC(=[OH+])CC(=O)SCS(C)=O	O	9.442
COC(=O)CC(=O)[SH+]CS(C)=O	S	8.438

CC(=O)Nc1ccc2cccc(N(C)C)c2c1:

ion formed	atom	proton affinity (eV)
CC(=O)Nc1ccc2cccc([NH+](C)C)c2c1	N	10.096
CC(=[OH+])Nc1ccc2cccc(N(C)C)c2c1	O	9.512

CC(=O)Nc1cc(N(C)C)no1:

ion formed	atom	proton affinity (eV)
CC(=O)Nc1cc(N(C)C)[nH+]o1	N	9.830
CC(=[OH+])Nc1cc(N(C)C)no1	O	9.066

CC(=O)C(CO)OP(=O)(O)O:

ion formed	atom	proton affinity (eV)
CC(=O)C(CO)OP(O)(O)=[OH+]	O	9.283
CC(=O)C(CO)[OH+]P(=O)(O)O	O	7.968